Proton affinities (computed, gas phase, 298.15 K, ±0.02 eV)

OCC([SiH3])CO:

ion formed          atom  proton affinity (eV)
OCC([SiH3])C[OH2+]  O     8.911

OCCC(Br)CO:

ion formed       atom  proton affinity (eV)
OCCC(Br)C[OH2+]  O     8.971
OCC(Br)CC[OH2+]  O     8.810

OCCC(CO)CF:

ion formed       atom  proton affinity (eV)
OCCC(C[OH2+])CF  O     9.141
OCC(CF)CC[OH2+]  O     9.107

OCCCC(CO)C(F)(F)F:

ion formed              atom  proton affinity (eV)
OCC(CCC[OH2+])C(F)(F)F  O     8.915
OCCCC(C[OH2+])C(F)(F)F  O     8.852